Conformers of CC(=O)[C@@H]1C=C(C(C)C)C1 (calculated, gas phase, atoms numbered as in the SMILES, hydrogens last, ±0.4 kJ/mol)

conformer,shape,ΔE (kJ/mol)
1,C1-C2-C4-C5 -75°; C5-C6-C7-C8 0°,0.00
2,C1-C2-C4-C5 31°; C5-C6-C7-C8 -1°,0.04
3,C1-C2-C4-C5 33°; C5-C6-C7-C8 118°,1.40
4,C1-C2-C4-C5 -81°; C5-C6-C7-C8 117°,1.71